One bond to hydrogen stretched or pressed: calculated positions (Å) and forces (meV/Å, ±9); atoms in the order of the SMILES, hydrogens last

molecule	bond	relaxed length (Å)	length (Å)	force on H, away from its neighbour (meV/Å)	energy above the relaxed shape (meV)
C=C(C)[C@@H](O)C[C@@H]1CO1	C7–H19	1.084	1.301	-3984	531
C=C[C@@H](CF)N/C=C/[C@H]1CO1	C4–H16	1.090	1.308	-3921	525

# C=C(C)[C@@H](O)C[C@@H]1CO1

C1: at (-0.707, 0.126, 2.646); force (-19, -1, 22)
C2: at (-0.462, 0.774, 1.509); force (-5, 6, -23)
C3: at (-1.097, 2.092, 1.176); force (-5, 14, 23)
C4: at (0.496, 0.231, 0.481); force (14, 22, 8)
O5: at (1.274, -0.801, 1.053); force (-8, -5, -8)
C6: at (-0.246, -0.288, -0.755); force (82, 224, -21)
C7: at (0.694, -0.576, -1.888); force (1622, 2642, -1673)
C8: at (0.657, -1.833, -2.632); force (9, 97, -149)
O9: at (1.670, -1.610, -1.645); force (-114, 227, 19)
H10: at (-1.395, 0.533, 3.375); force (9, -5, -12)
H11: at (-0.213, -0.807, 2.868); force (6, -9, 6)
H12: at (-1.752, 2.417, 1.981); force (4, -3, -4)
H13: at (-1.691, 2.042, 0.262); force (6, -2, -6)
H14: at (-0.336, 2.859, 1.023); force (-6, -6, -8)
H15: at (1.150, 1.059, 0.167); force (-14, -14, -8)
H16: at (1.656, -1.311, 0.331); force (4, 7, 10)
H17: at (-0.978, 0.446, -1.094); force (9, -12, 0)
H18: at (-0.783, -1.193, -0.464); force (27, -35, -35)
H19: at (1.207, 0.461, -2.483); force (-1604, -3151, 1837)
H20: at (-0.082, -2.576, -2.362); force (-6, 3, 3)
H21: at (1.025, -1.869, -3.649); force (-13, 2, 19)

# C=C[C@@H](CF)N/C=C/[C@H]1CO1

C1: at (-2.422, 0.323, -0.998); force (10, -7, 23)
C2: at (-1.839, 0.236, 0.195); force (-5, 5, -24)
C3: at (-0.795, 1.203, 0.685); force (-112, -150, 253)
C4: at (-1.498, 2.245, 1.533); force (-1468, -1340, 2671)
F5: at (-0.565, 3.120, 2.078); force (-229, -205, -44)
N6: at (0.198, 0.548, 1.512); force (3, -1, -40)
C7: at (1.164, -0.246, 0.913); force (14, -4, -12)
C8: at (1.167, -0.711, -0.345); force (21, -7, 3)
C9: at (2.227, -1.616, -0.809); force (4, -2, 28)
C10: at (2.024, -2.535, -1.929); force (-10, -26, -9)
O11: at (2.787, -1.342, -2.107); force (7, 20, -9)
H12: at (-2.122, 1.076, -1.715); force (2, 9, -14)
H13: at (-3.203, -0.361, -1.294); force (2, 5, 2)
H14: at (-2.131, -0.531, 0.903); force (5, 12, 5)
H15: at (-0.331, 1.704, -0.174); force (-1, 55, -1)
H16: at (-2.134, 1.679, 2.526); force (1883, 1670, -3007)
H17: at (-2.192, 2.821, 0.925); force (-102, -48, 167)
H18: at (0.579, 1.165, 2.211); force (-4, 0, 20)
H19: at (1.965, -0.530, 1.585); force (-5, 4, -1)
H20: at (0.392, -0.455, -1.053); force (-8, 0, 1)
H21: at (2.971, -1.889, -0.067); force (-13, 5, -15)
H22: at (2.591, -3.456, -1.980); force (0, 0, -2)
H23: at (1.064, -2.542, -2.431); force (8, 3, 5)